## Conformers, calculated (gas phase, atoms numbered as in the SMILES, hydrogens last, from a machine-learned potential, ±0.4 kJ/mol)

### O=[N+]([O-])[C@@H]1NC[C@@H]2NCN[C@@H]2N1

conformer: shape, relative energy (kJ/mol)
- 1: O1-N2-C4-N5 22°; N2 on C4 equatorial; N8 on C7 axial; N10 on C11 equatorial, 0.0
- 2: O1-N2-C4-N5 -118°; N2 on C4 equatorial; N8 on C7 axial; N10 on C11 equatorial, 4.1
- 3: O1-N2-C4-N5 106°; hydrogen bond N12-H···O1 2.07 Å, 7.0
- 4: O1-N2-C4-N5 21°, 11.5

### O=[N+]([O-])[C@@H]1NC[C@H]2NCN[C@@H]2N1

- 1: O1-N2-C4-N5 61°; N2 on C4 equatorial; N8 on C7 equatorial; N10 on C11 equatorial, 0.0
- 2: O1-N2-C4-N5 105°; N2 on C4 equatorial; N8 on C7 equatorial; N10 on C11 equatorial, 1.9
- 3: O1-N2-C4-N5 63°; N2 on C4 equatorial; N8 on C7 equatorial; N10 on C11 equatorial, 8.6
- 4: O1-N2-C4-N5 103°; N2 on C4 equatorial; N8 on C7 equatorial; N10 on C11 equatorial, 9.6
- 5: O1-N2-C4-N5 -30°; N2 on C4 equatorial; N8 on C7 equatorial; N10 on C11 equatorial, 12.9

### O=[N+]([O-])[C@@H]1NC[C@H]2NCN[C@H]2N1

- 1: O1-N2-C4-N5 147°; N2 on C4 axial; N8 on C7 axial; N10 on C11 equatorial, 0.0
- 2: O1-N2-C4-N5 -1°; hydrogen bond N5-H···O1 2.08 Å, 13.7
- 3: O1-N2-C4-N5 -52°, 19.0
- 4: O1-N2-C4-N5 77°, 24.1
- 5: O1-N2-C4-N5 -165°; N2 on C4 equatorial; N8 on C7 equatorial; N10 on C11 axial, 24.2